Reaction thermochemistry (computed, gas phase, 298.15 K, from a machine-learned potential, ±0.6 kcal/mol)

reaction: type; heat of reaction (kcal/mol); Gibbs energy of reaction (kcal/mol); log10 K
CC(=O)COCC(N)=O + C (methane) = CC(N)=O (acetamide) + COCC(C)=O: exchange of groups with methane; 5.2; 0.9; -0.6
CC(=O)COCCO + CN (methylamine) = CN=C(C)COCCO + O (water): imine formation with methylamine; -2.0; -0.6; 0.4
CC(=O)COCN(C)C + ClCl (chlorine) = CC(=O)C(Cl)OCN(C)C + Cl (hydrogen chloride): chlorination of a saturated carbon; -32.6; -32.0; 23.4
CC(=O)COCO + CO (methanol) = COC(C)(O)COCO: addition of methanol to the carbonyl group; -13.1; 1.0; -0.7